Bond dissociation enthalpies (computed, gas phase, 298.15 K, from a machine-learned potential, ±0.6 kcal/mol)

SCCc1cccc(-c2ccccc2)c1:

bond	radicals formed	bond dissociation enthalpy (kcal/mol)
C-C	[CH2]S + [CH2]c1cccc(-c2ccccc2)c1	72.3
C-S	sulfanyl radical, [SH] + [CH2]Cc1cccc(-c2ccccc2)c1	75.9
S-H	[S]CCc1cccc(-c2ccccc2)c1 + hydrogen atom, [H]	87.6
C-H	SC[CH]c1cccc(-c2ccccc2)c1 + hydrogen atom, [H]	88.0
C-H	S[CH]Cc1cccc(-c2ccccc2)c1 + hydrogen atom, [H]	93.9
C-C	[CH2]CS + [c]1cccc(-c2ccccc2)c1	102.7
C-H	SCCc1[c]c(-c2ccccc2)ccc1 + hydrogen atom, [H]	112.3
C-H	SCCc1cccc(-c2[c]cccc2)c1 + hydrogen atom, [H]	112.5
C-H	SCCc1c[c]cc(-c2ccccc2)c1 + hydrogen atom, [H]	112.6
C-H	SCCc1cccc(-c2c[c]ccc2)c1 + hydrogen atom, [H]	112.6
C-H	SCCc1[c]ccc(-c2ccccc2)c1 + hydrogen atom, [H]	112.7
C-H	SCCc1cccc(-c2cc[c]cc2)c1 + hydrogen atom, [H]	112.8
C-H	SCCc1cc[c]c(-c2ccccc2)c1 + hydrogen atom, [H]	112.8
C-C	SCCc1c[c]ccc1 + phenyl radical, [c]1ccccc1	118.0

SCCc1cccc(Br)c1:

bond	radicals formed	bond dissociation enthalpy (kcal/mol)
C-C	[CH2]S + [CH2]c1cccc(Br)c1	72.1
C-S	sulfanyl radical, [SH] + [CH2]Cc1cccc(Br)c1	75.7
C-Br	SCCc1c[c]ccc1 + bromine atom, [Br]	82.1
S-H	[S]CCc1cccc(Br)c1 + hydrogen atom, [H]	87.8
C-H	SC[CH]c1cccc(Br)c1 + hydrogen atom, [H]	88.0
C-H	S[CH]Cc1cccc(Br)c1 + hydrogen atom, [H]	94.0
C-C	[CH2]CS + Brc1c[c]ccc1	102.8
C-H	SCCc1c[c]cc(Br)c1 + hydrogen atom, [H]	112.8
C-H	SCCc1[c]ccc(Br)c1 + hydrogen atom, [H]	113.2
C-H	SCCc1[c]c(Br)ccc1 + hydrogen atom, [H]	113.7
C-H	SCCc1cc[c]c(Br)c1 + hydrogen atom, [H]	114.3

SCCc1cccc(Cc2ccccc2)c1:

bond	radicals formed	bond dissociation enthalpy (kcal/mol)
C-C	[CH2]S + [CH2]c1cccc(Cc2ccccc2)c1	72.2
C-S	sulfanyl radical, [SH] + [CH2]Cc1cccc(Cc2ccccc2)c1	76.1
C-H	SCCc1cccc([CH]c2ccccc2)c1 + hydrogen atom, [H]	83.3
S-H	[S]CCc1cccc(Cc2ccccc2)c1 + hydrogen atom, [H]	87.6
C-H	SC[CH]c1cccc(Cc2ccccc2)c1 + hydrogen atom, [H]	88.2
C-C	[CH2]c1cccc(CCS)c1 + phenyl radical, [c]1ccccc1	90.7
C-C	SCCc1c[c]ccc1 + benzyl radical, [CH2]c1ccccc1	90.9
C-H	S[CH]Cc1cccc(Cc2ccccc2)c1 + hydrogen atom, [H]	94.1
C-C	[CH2]CS + [c]1cccc(Cc2ccccc2)c1	102.8
C-H	SCCc1c[c]cc(Cc2ccccc2)c1 + hydrogen atom, [H]	112.5
C-H	SCCc1cccc(Cc2c[c]ccc2)c1 + hydrogen atom, [H]	112.5
C-H	SCCc1cccc(Cc2cc[c]cc2)c1 + hydrogen atom, [H]	112.5
C-H	SCCc1[c]c(Cc2ccccc2)ccc1 + hydrogen atom, [H]	112.6
C-H	SCCc1cccc(Cc2[c]cccc2)c1 + hydrogen atom, [H]	112.7
C-H	SCCc1[c]ccc(Cc2ccccc2)c1 + hydrogen atom, [H]	112.8
C-H	SCCc1cc[c]c(Cc2ccccc2)c1 + hydrogen atom, [H]	112.9

Sc1cccc(CCBr)c1:

bond	radicals formed	bond dissociation enthalpy (kcal/mol)
C-Br	[CH2]Cc1cccc(S)c1 + bromine atom, [Br]	71.7
C-C	[CH2]c1cccc(S)c1 + [CH2]Br	78.0
S-H	[S]c1cccc(CCBr)c1 + hydrogen atom, [H]	80.7
C-H	Sc1cccc([CH]CBr)c1 + hydrogen atom, [H]	87.0
C-S	sulfanyl radical, [SH] + BrCCc1c[c]ccc1	87.7
C-H	Sc1cccc(C[CH]Br)c1 + hydrogen atom, [H]	99.2
C-C	Sc1c[c]ccc1 + [CH2]CBr	100.8
C-H	Sc1c[c]cc(CCBr)c1 + hydrogen atom, [H]	112.7
C-H	Sc1[c]c(CCBr)ccc1 + hydrogen atom, [H]	112.9
C-H	Sc1[c]ccc(CCBr)c1 + hydrogen atom, [H]	113.2
C-H	Sc1cc[c]c(CCBr)c1 + hydrogen atom, [H]	113.5